Electron affinities of radicals (calculated, isolated molecules, 298.15 K, ±1.8 kJ/mol)

radical	anion	electron affinity (kJ/mol)
CC(C)[C]1CC1=O	CC(C)[C-]1CC1=O	180.1
C=CC[C]1CC1=O	C=CC[C-]1CC1=O	186.1
CC(=O)N[C]1CC1=O	CC(=O)N[C-]1CC1=O	195.6
C#CC[C]1CC1=O	C#CC[C-]1CC1=O	198.8
CC(=O)[CH]C1CC1=O	CC(=O)[CH-]C1CC1=O	199.6
C=C(C)[C]1CC1=O	C=C(C)[C-]1CC1=O	200.5
CC#C[C]1CC1=O	CC#C[C-]1CC1=O	205.6
[CH2]C(=O)CC1CC1=O	[CH2-]C(=O)CC1CC1=O	214.5
CC(=O)C[C]1CC1=O	CC(=O)C[C-]1CC1=O	218.6
[C]#CCC1CC1=O	[C-]#CCC1CC1=O	311.6